# Reaction enthalpies from bond strengths, computed (isolated molecules, 298.15 K, bond dissociation enthalpies in kcal/mol, ±0.5 kcal/mol)

CCc1ccoc1CN + Cl → CCc1c(Cl)coc1CN + [H][H]; broken C-H in CCc1ccoc1CN 119.3, Cl-H in Cl 103.0; formed C-Cl in CCc1c(Cl)coc1CN 101.6, H-H in [H][H] 104.1; ΔH 222.3 - 205.7 = 16.6 kcal/mol